**Bond lengths and angles (computed, isolated molecules, atoms numbered as in the SMILES, hydrogens last)**

**CCO[C@H]1C[C@H](Cc2onc3c2CC3)[C@@H](C(F)(F)F)CCN1**

bond: length (Å)
C1-C2: 1.510
C2-O3: 1.413
O3-C4: 1.428
C4-C5: 1.527
C5-C6: 1.533
C6-C7: 1.540
C7-C8: 1.485
C8:O9: 1.370
O9:N10: 1.423
N10:C11: 1.300
C11:C12: 1.400
C12-C13: 1.526
C13-C14: 1.584
C6-C15: 1.541
C15-C16: 1.517
C16-F17: 1.343
C16-F18: 1.342
C16-F19: 1.341
C15-C20: 1.534
C20-C21: 1.525
C21-N22: 1.461
N22-C4: 1.433
C12:C8: 1.354
C14-C11: 1.519
C1-H23: 1.088
C1-H24: 1.088
C1-H25: 1.089
C2-H26: 1.096
C2-H27: 1.097
C4-H28: 1.096
C5-H29: 1.091
C5-H30: 1.089
C6-H31: 1.092
C7-H32: 1.088
C7-H33: 1.092
C13-H34: 1.087
C13-H35: 1.087
C14-H36: 1.087
C14-H37: 1.087
C15-H38: 1.094
C20-H39: 1.091
C20-H40: 1.090
C21-H41: 1.090
C21-H42: 1.092
N22-H43: 1.008

angle: value (degrees)
C1-C2-O3: 108.2
C2-O3-C4: 113.7
O3-C4-C5: 103.9
O3-C4-N22: 115.0
C5-C4-N22: 113.0
C4-C5-C6: 118.1
C5-C6-C7: 111.6
C5-C6-C15: 115.5
C7-C6-C15: 111.5
C6-C7-C8: 112.3
C7-C8-O9: 115.5
C7-C8-C12: 137.1
O9-C8-C12: 107.3
C8-O9-N10: 111.1

**C[Si](C)(C)C[C@H](Br)N=O**

bond: length (Å)
C1-Si2: 1.865
Si2-C3: 1.865
Si2-C4: 1.867
Si2-C5: 1.898
C5-C6: 1.504
C6-Br7: 1.950
C6-N8: 1.495
N8=O9: 1.206
C1-H10: 1.091
C1-H11: 1.091
C1-H12: 1.090
C3-H13: 1.091
C3-H14: 1.091
C3-H15: 1.091
C4-H16: 1.091
C4-H17: 1.091
C4-H18: 1.091
C5-H19: 1.093
C5-H20: 1.093
C6-H21: 1.088

angle: value (degrees)
C1-Si2-C3: 110.0
C1-Si2-C4: 110.2
C1-Si2-C5: 111.2
C3-Si2-C4: 110.7
C3-Si2-C5: 105.9
C4-Si2-C5: 108.7
Si2-C5-C6: 115.8
C5-C6-Br7: 112.6
C5-C6-N8: 109.8
Br7-C6-N8: 102.9
C6-N8-O9: 112.4

**COC(=O)c1scnc1OC**

bond: length (Å)
C1-O2: 1.432
O2-C3: 1.337
C3=O4: 1.210
C3-C5: 1.461
C5:S6: 1.717
S6:C7: 1.700
C7:N8: 1.310
N8:C9: 1.362
C9-O10: 1.331
O10-C11: 1.429
C9:C5: 1.383
C1-H12: 1.084
C1-H13: 1.087
C1-H14: 1.087
C7-H15: 1.079
C11-H16: 1.084
C11-H17: 1.087
C11-H18: 1.087

angle: value (degrees)
C1-O2-C3: 114.0
O2-C3-O4: 124.1
O2-C3-C5: 112.8
O4-C3-C5: 123.2
C3-C5-S6: 118.6
C3-C5-C9: 132.5
S6-C5-C9: 109.0
C5-S6-C7: 89.3
S6-C7-N8: 116.3
C7-N8-C9: 109.6
N8-C9-O10: 120.7
N8-C9-C5: 115.8
O10-C9-C5: 123.5
C9-O10-C11: 115.9

**O=C(Nc1cnccn1)[C@H]1CCCc2nncnc21**

bond: length (Å)
O1=C2: 1.214
C2-N3: 1.363
N3-C4: 1.395
C4:C5: 1.403
C5:N6: 1.330
N6:C7: 1.335
C7:C8: 1.386
C8:N9: 1.332
C2-C10: 1.542
C10-C11: 1.524
C11-C12: 1.524
C12-C13: 1.523
C13-C14: 1.500
C14:N15: 1.332
N15:N16: 1.330
N16:C17: 1.327
C17:N18: 1.335
N18:C19: 1.327
N9:C4: 1.330
C19-C10: 1.509
C19:C14: 1.405
N3-H20: 1.014
C5-H21: 1.077
C7-H22: 1.081
C8-H23: 1.081
C10-H24: 1.093
C11-H25: 1.087
C11-H26: 1.093
C12-H27: 1.091
C12-H28: 1.089
C13-H29: 1.089
C13-H30: 1.093
C17-H31: 1.080

angle: value (degrees)
O1-C2-N3: 124.5
O1-C2-C10: 121.9
N3-C2-C10: 113.6
C2-N3-C4: 128.0
N3-C4-C5: 124.6
N3-C4-N9: 113.3
C5-C4-N9: 122.1
C4-C5-N6: 120.7
C5-N6-C7: 117.3
N6-C7-C8: 121.5
C7-C8-N9: 121.9
C8-N9-C4: 116.5
C2-C10-C11: 110.8
C2-C10-C19: 111.7

**C[C@H](CCO)CC1CC1**

bond: length (Å)
C1-C2: 1.524
C2-C3: 1.528
C3-C4: 1.514
C4-O5: 1.424
C2-C6: 1.528
C6-C7: 1.507
C7-C8: 1.502
C8-C9: 1.506
C9-C7: 1.501
C1-H10: 1.090
C1-H11: 1.089
C1-H12: 1.093
C2-H13: 1.092
C3-H14: 1.095
C3-H15: 1.092
C4-H16: 1.094
C4-H17: 1.093
O5-H18: 0.958
C6-H19: 1.096
C6-H20: 1.093
C7-H21: 1.081
C8-H22: 1.081
C8-H23: 1.079
C9-H24: 1.079
C9-H25: 1.080

angle: value (degrees)
C1-C2-C3: 109.5
C1-C2-C6: 111.5
C3-C2-C6: 111.8
C2-C3-C4: 114.9
C3-C4-O5: 108.1
C2-C6-C7: 113.8
C6-C7-C8: 118.3
C6-C7-C9: 119.4
C8-C7-C9: 60.2
C7-C8-C9: 59.9
C8-C9-C7: 59.9

**CC(=O)c1cc(=O)c2ccccc2o1**

bond: length (Å)
C1-C2: 1.501
C2=O3: 1.210
C2-C4: 1.502
C4:C5: 1.345
C5:C6: 1.458
C6=O7: 1.220
C6:C8: 1.475
C8:C9: 1.401
C9:C10: 1.380
C10:C11: 1.401
C11:C12: 1.381
C12:C13: 1.394
C13:O14: 1.368
O14:C4: 1.354
C13:C8: 1.391
C1-H15: 1.085
C1-H16: 1.089
C1-H17: 1.089
C5-H18: 1.079
C9-H19: 1.081
C10-H20: 1.080
C11-H21: 1.081
C12-H22: 1.080

angle: value (degrees)
C1-C2-O3: 123.2
C1-C2-C4: 117.5
O3-C2-C4: 119.3
C2-C4-C5: 122.7
C2-C4-O14: 112.8
C5-C4-O14: 124.5
C4-C5-C6: 121.1
C5-C6-O7: 123.4
C5-C6-C8: 113.7
O7-C6-C8: 122.9
C6-C8-C9: 121.1
C6-C8-C13: 120.2
C9-C8-C13: 118.6
C8-C9-C10: 120.4